Calculated deprotonation enthalpies (gas phase, 298.15 K, ±0.5 kcal/mol):

COc1ccncc1C(N)=O

ion formed: atom | deprotonation enthalpy (kcal/mol)
COc1ccncc1C([NH-])=O: N | 355.7

CC1CC(Cc2ccccc2)C(=O)O1

CC1C[C-](Cc2ccccc2)C(=O)O1: C | 364.0

CCCNC(=O)NCCO

CCC[N-]C(=O)NCCO: N | 350.6
CCCNC(=O)[N-]CCO: N | 351.0

NS(=O)(=O)C1CC(Cl)C1

[NH-]S(=O)(=O)C1CC(Cl)C1: N | 338.9

C=Cc1cc(CN)cc(C(C)(C)C)c1

C=Cc1cc(C[NH-])cc(C(C)(C)C)c1: N | 389.1

Nc1cocc1Cc1ccccc1

[NH-]c1cocc1Cc1ccccc1: N | 369.0

CC(=O)c1c[nH]c2cc(C(C)(C)C)ccc12

CC(=O)c1c[n-]c2cc(C(C)(C)C)ccc12: N | 336.6
[CH2-]C(=O)c1c[nH]c2cc(C(C)(C)C)ccc12: C | 367.7

CC(=O)CC1NC(=O)C1CCO

CC(=O)[CH-]C1NC(=O)C1CCO: C | 343.5
CC(=O)CC1[N-]C(=O)C1CCO: N | 346.5
[CH2-]C(=O)CC1NC(=O)C1CCO: C | 349.9
CC(=O)CC1NC(=O)[C-]1CCO: C | 361.1
CC(=O)CC1NC(=O)C1CC[O-]: O | 363.6

CSCNS(=O)(=O)CS(C)(=O)=O

CSC[N-]S(=O)(=O)CS(C)(=O)=O: N | 330.7
CSCNS(=O)(=O)[CH-]S(C)(=O)=O: C | 333.0
[CH2-]S(=O)(=O)CS(=O)(=O)NCSC: C | 350.4

NC(=O)CC(=O)CC1CC1

NC(=O)[CH-]C(=O)CC1CC1: C | 339.6
NC(=O)CC(=O)[CH-]C1CC1: C | 349.0
[NH-]C(=O)CC(=O)CC1CC1: N | 352.1